Conformers (calculated, isolated molecules, atoms numbered as in the SMILES, hydrogens last, machine-learned potential, ±0.1 kcal/mol)

C=C[C@@H]1CCC=C1c1ccc(N)cc1

conformer  shape                                                      relative energy (kcal/mol)
1          C1-C2-C3-C4 108°; C6-C7-C8-C9 9°; C10-C11-N12-H26 -158°    0.00
2          C1-C2-C3-C4 -5°; C6-C7-C8-C9 165°; C10-C11-N12-H26 -156°   1.39
3          C1-C2-C3-C4 -4°; C6-C7-C8-C9 159°; C10-C11-N12-H26 -27°    1.42
4          C1-C2-C3-C4 103°; C6-C7-C8-C9 149°; C10-C11-N12-H26 -156°  1.47
5          C1-C2-C3-C4 -14°; C6-C7-C8-C9 141°; C10-C11-N12-H26 156°   1.77

C=C[C@@H]1CCC=C1c1ccc([N+](=O)[O-])cc1

conformer  shape                                                     relative energy (kcal/mol)
1          C1-C2-C3-C4 107°; C6-C7-C8-C9 8°; C10-C11-N12-O13 -1°     0.00
2          C1-C2-C3-C4 -115°; C6-C7-C8-C9 -32°; C10-C11-N12-O13 -1°  0.04
3          C1-C2-C3-C4 -117°; C6-C7-C8-C9 15°; C10-C11-N12-O13 180°  0.29
4          C1-C2-C3-C4 101°; C6-C7-C8-C9 148°; C10-C11-N12-O13 -2°   1.21
5          C1-C2-C3-C4 -3°; C6-C7-C8-C9 167°; C10-C11-N12-O13 -180°  1.64

C=C[C@@H]1CCC=C1c1cccs1

conformer  shape                                 relative energy (kcal/mol)
1          C1-C2-C3-C4 -117°; C6-C7-C8-C9 -175°  0.00
2          C1-C2-C3-C4 -111°; C6-C7-C8-C9 165°   0.13
3          C1-C2-C3-C4 -12°; C6-C7-C8-C9 -43°    2.82

C=CCC1=CCCC1

conformer  shape                                relative energy (kcal/mol)
1          C1-C2-C3-C4 117°; C2-C3-C4-C5 113°   0.00
2          C1-C2-C3-C4 -12°; C2-C3-C4-C5 110°   0.24
3          C1-C2-C3-C4 122°; C2-C3-C4-C5 -116°  0.67

C=CCC1=CCC[C@@H]1C(N)=O

conformer  shape                                                                         relative energy (kcal/mol)
1          C1-C2-C3-C4 -125°; C2-C3-C4-C5 -130°; C7-C8-C9-N10 157°; C8-C9-N10-H23 0°     0.00
2          C1-C2-C3-C4 -112°; C2-C3-C4-C5 -115°; C7-C8-C9-N10 -79°; C8-C9-N10-H23 -179°  0.63
3          C1-C2-C3-C4 15°; C2-C3-C4-C5 -119°; C7-C8-C9-N10 155°; C8-C9-N10-H23 -10°     0.98
4          C1-C2-C3-C4 14°; C2-C3-C4-C5 -110°; C7-C8-C9-N10 -80°; C8-C9-N10-H23 -12°     1.02
5          C1-C2-C3-C4 118°; C2-C3-C4-C5 -13°; C7-C8-C9-N10 154°; C8-C9-N10-H23 -178°    1.51

C=CCC1=CCC[C@@H]1COC

conformer  shape                                                                        relative energy (kcal/mol)
1          C1-C2-C3-C4 -120°; C2-C3-C4-C5 -114°; C7-C8-C9-O10 60°; C8-C9-O10-C11 -179°  0.00
2          C1-C2-C3-C4 -117°; C2-C3-C4-C5 -118°; C7-C8-C9-O10 69°; C8-C9-O10-C11 180°   0.11
3          C1-C2-C3-C4 116°; C2-C3-C4-C5 -9°; C7-C8-C9-O10 169°; C8-C9-O10-C11 178°     0.22
4          C1-C2-C3-C4 18°; C2-C3-C4-C5 -111°; C7-C8-C9-O10 -63°; C8-C9-O10-C11 178°    0.27
5          C1-C2-C3-C4 118°; C2-C3-C4-C5 -12°; C7-C8-C9-O10 69°; C8-C9-O10-C11 -179°    0.28